## Conformers (computed, isolated molecules, atoms numbered as in the SMILES, hydrogens last, machine-learned potential, ±0.1 kcal/mol)

### C=CO[C@H](/C=C\c1ccncc1)C(=C)C

conformer: shape, relative energy (kcal/mol)
1: C1-C2-O3-C4 -4°; C2-O3-C4-C5 -158°; O3-C4-C5-C6 102°; C5-C6-C7-C8 141°; O3-C4-C13-C14 15°, 0.00
2: C1-C2-O3-C4 0°; C2-O3-C4-C5 -167°; O3-C4-C5-C6 139°; C5-C6-C7-C8 125°; O3-C4-C13-C14 -142°, 0.78
3: C1-C2-O3-C4 -177°; C2-O3-C4-C5 -162°; O3-C4-C5-C6 98°; C5-C6-C7-C8 139°; O3-C4-C13-C14 10°, 0.90
4: C1-C2-O3-C4 3°; C2-O3-C4-C5 -73°; O3-C4-C5-C6 165°; C5-C6-C7-C8 123°; O3-C4-C13-C14 -129°, 1.21

### C=CO[C@H](/C=C/c1ccncc1)C(C)(C)C

1: C1-C2-O3-C4 7°; C2-O3-C4-C5 -80°; O3-C4-C5-C6 -12°; C5-C6-C7-C8 13°; O3-C4-C13-C14 58°, 0.00
2: C1-C2-O3-C4 1°; C2-O3-C4-C5 -75°; O3-C4-C5-C6 141°; C5-C6-C7-C8 -165°; O3-C4-C13-C14 -56°, 0.08
3: C1-C2-O3-C4 170°; C2-O3-C4-C5 -72°; O3-C4-C5-C6 125°; C5-C6-C7-C8 172°; O3-C4-C13-C14 -178°, 0.95
4: C1-C2-O3-C4 173°; C2-O3-C4-C5 -69°; O3-C4-C5-C6 128°; C5-C6-C7-C8 17°; O3-C4-C13-C14 63°, 0.96

### C=CO[C@H](/C=C\c1ccncc1)C(C)(C)C

1: C1-C2-O3-C4 4°; C2-O3-C4-C5 -74°; O3-C4-C5-C6 151°; C5-C6-C7-C8 -44°; O3-C4-C13-C14 -177°, 0.00
2: C1-C2-O3-C4 168°; C2-O3-C4-C5 -73°; O3-C4-C5-C6 140°; C5-C6-C7-C8 122°; O3-C4-C13-C14 -57°, 0.98
3: C1-C2-O3-C4 163°; C2-O3-C4-C5 -77°; O3-C4-C5-C6 137°; C5-C6-C7-C8 -62°; O3-C4-C13-C14 61°, 1.02
4: C1-C2-O3-C4 3°; C2-O3-C4-C5 -77°; O3-C4-C5-C6 -7°; C5-C6-C7-C8 -50°; O3-C4-C13-C14 -62°, 1.30